# Computed geometry and vibrations (gas phase, Å, at the energy minimum)

## CSC/N=C\CS(C)(=O)=O, C5H11NO2S2

Vibrational wavenumbers, cm⁻¹: 34, 42, 77, 95, 130, 164, 187, 203, 259, 290, 299, 322, 392, 444, 484, 540, 587, 686, 722, 756, 806, 853, 917, 955, 967, 978, 983, 998, 1034, 1072, 1168, 1196, 1237, 1260, 1295, 1358, 1360, 1378, 1415, 1432, 1453, 1458, 1472, 1493, 1503, 1701, 3044, 3052, 3059, 3061, 3113, 3131, 3143, 3154, 3155, 3167, 3179
Zero-point energy: 435 kJ/mol
Entropy at 298.15 K (vibrations below 60 cm^-1 counted as 60): 461.8 J/(mol K)
Rotational constants (GHz): 1.851, 0.539, 0.499

21
C5H11NO2S2
C 1.694 -1.636 1.883
S 1.302 0.119 1.759
C -0.475 0.030 2.077
N -1.184 -0.789 1.107
C -1.511 -0.289 -0.015
C -1.235 1.099 -0.526
S -0.609 1.074 -2.197
C 0.954 0.270 -2.051
O -0.386 2.433 -2.586
O -1.477 0.233 -2.968
H 1.157 -2.204 1.130
H 1.445 -2.009 2.874
H 2.764 -1.732 1.723
H -0.822 1.065 2.109
H -0.626 -0.411 3.060
H -2.050 -0.932 -0.706
H -2.165 1.664 -0.630
H -0.531 1.667 0.075
H 1.596 0.850 -1.396
H 0.805 -0.734 -1.662
H 1.356 0.233 -3.061

## CSC/N=C/C[N+](=O)[O-], C4H8N2O2S

Vibrational wavenumbers, cm⁻¹: 22, 34, 69, 93, 102, 160, 206, 304, 317, 406, 468, 516, 642, 722, 742, 778, 865, 920, 937, 980, 1012, 1028, 1066, 1143, 1225, 1241, 1302, 1322, 1357, 1385, 1411, 1470, 1472, 1480, 1495, 1617, 1716, 3017, 3051, 3071, 3087, 3099, 3142, 3158, 3192
Zero-point energy: 340 kJ/mol
Entropy at 298.15 K (vibrations below 60 cm^-1 counted as 60): 431.4 J/(mol K)
Rotational constants (GHz): 4.508, 0.462, 0.439

17
C4H8N2O2S
C -2.669 0.202 1.882
S -2.720 0.411 0.094
C -1.103 1.166 -0.142
N -0.036 0.224 0.144
C 0.688 -0.123 -0.836
C 1.767 -1.138 -0.623
N 3.065 -0.653 -1.190
O 4.055 -0.741 -0.487
O 3.036 -0.216 -2.331
H -3.586 -0.305 2.168
H -1.814 -0.405 2.166
H -2.625 1.169 2.378
H -1.083 1.531 -1.174
H -1.005 2.009 0.540
H 0.563 0.264 -1.849
H 1.547 -2.056 -1.168
H 1.923 -1.339 0.429

## ClC/C=N\CBr, C3H5BrClN

Vibrational wavenumbers, cm⁻¹: 47, 73, 171, 222, 320, 440, 561, 644, 788, 824, 945, 970, 1000, 1084, 1193, 1213, 1275, 1291, 1406, 1461, 1511, 1707, 3079, 3094, 3135, 3160, 3184
Zero-point energy: 208 kJ/mol
Entropy at 298.15 K (vibrations below 60 cm^-1 counted as 60): 366.9 J/(mol K)
Rotational constants (GHz): 4.361, 0.713, 0.639

11
C3H5BrClN
Cl -1.398 1.148 2.302
C -0.455 0.080 1.232
C 0.441 0.912 0.361
N 0.778 0.689 -0.844
C 0.229 -0.445 -1.536
Br 0.868 -2.155 -0.822
H 0.137 -0.578 1.864
H -1.156 -0.523 0.664
H 0.851 1.802 0.831
H -0.858 -0.489 -1.487
H 0.563 -0.443 -2.564

## ClC/C=N/CC1CC1, C6H10ClN

Vibrational wavenumbers, cm⁻¹: 33, 60, 114, 133, 217, 309, 328, 398, 445, 558, 748, 779, 816, 842, 880, 925, 959, 973, 1039, 1051, 1064, 1078, 1107, 1138, 1181, 1201, 1220, 1225, 1280, 1280, 1346, 1385, 1433, 1475, 1480, 1496, 1521, 1725, 2972, 3026, 3071, 3092, 3142, 3147, 3174, 3179, 3229, 3242
Zero-point energy: 398 kJ/mol
Entropy at 298.15 K (vibrations below 60 cm^-1 counted as 60): 394.5 J/(mol K)
Rotational constants (GHz): 3.858, 0.668, 0.595

18
C6H10ClN
Cl -3.492 -1.091 1.495
C -2.776 0.545 1.412
C -1.300 0.437 1.223
N -0.733 1.028 0.258
C 0.708 0.869 0.140
C 1.045 0.179 -1.153
C 1.006 -1.319 -1.195
C 2.326 -0.597 -1.243
H -3.225 1.072 0.578
H -3.021 1.035 2.351
H -0.752 -0.166 1.955
H 1.152 1.865 0.156
H 1.125 0.294 0.978
H 0.721 0.699 -2.043
H 0.654 -1.797 -2.096
H 0.748 -1.833 -0.279
H 2.950 -0.636 -0.362
H 2.863 -0.583 -2.178